# Computed bonds broken and formed (gas phase, 298.15 K, bond dissociation enthalpies in kcal/mol, ±0.5 kcal/mol)

N#Cc1ccc(CC(O)(O)O)cc1 + CCl → COC(O)(O)Cc1ccc(C#N)cc1 + Cl
Broken: O-H in N#Cc1ccc(CC(O)(O)O)cc1 111.6, C-Cl in CCl 83.6
Formed: O-C in COC(O)(O)Cc1ccc(C#N)cc1 88.7, H-Cl in Cl 103.0
ΔH = 195.2 - 191.7 = 3.5 kcal/mol

N#Cc1ccc(CC(O)O)cc1 + OO → O + N#Cc1ccc(CC(O)(O)O)cc1
Broken: H-C in N#Cc1ccc(CC(O)O)cc1 96.0, O-O in OO 50.1
Formed: H-O in O 118.6, C-O in N#Cc1ccc(CC(O)(O)O)cc1 103.6
ΔH = 146.1 - 222.2 = -76.1 kcal/mol

NC(=O)CC(O)O + Cl → NC(=O)CC(O)Cl + O
Broken: C-O in NC(=O)CC(O)O 99.2, Cl-H in Cl 103.0
Formed: C-Cl in NC(=O)CC(O)Cl 83.4, O-H in O 118.6
ΔH = 202.2 - 202.0 = 0.2 kcal/mol

NC(O)(O)CC1CO1 + BrBr → NBr + OC(O)(Br)CC1CO1
Broken: N-C in NC(O)(O)CC1CO1 89.7, Br-Br in BrBr 46.0
Formed: N-Br in NBr 52.1, C-Br in OC(O)(Br)CC1CO1 68.5
ΔH = 135.7 - 120.6 = 15.1 kcal/mol

NCCC(O)(O)Br + Cl → NCCC(O)(O)Cl + Br
Broken: C-Br in NCCC(O)(O)Br 70.4, Cl-H in Cl 103.0
Formed: C-Cl in NCCC(O)(O)Cl 84.9, Br-H in Br 87.2
ΔH = 173.4 - 172.1 = 1.3 kcal/mol